**Computed bonds broken and formed (gas phase, 298.15 K, bond dissociation enthalpies in kJ/mol, from a machine-learned potential, ±1.8 kJ/mol)**

CSC(C)Cl + hydrogen sulfide, S -> methanethiol, CS + CSCCl: ΔH 33 kJ/mol
  broken: C-C in CSC(C)Cl 351, S-H in hydrogen sulfide, S 380
  formed: C-S in methanethiol, CS 311, C-H in CSCCl 387